## Heats of reaction (computed, gas phase, 298.15 K, ±3 kJ/mol)

{"reaction": "CS(=O)(=O)N1CCN([N+](=O)[O-])CC1Cl + Cl ⇌ CS(=O)(=O)N1CCN([N+](=O)[O-])CC1 + ClCl", "type": "reverse of the chlorination of a saturated carbon", "delta_h_kj_per_mol": 130}
{"reaction": "CCC(=O)O + COC(=O)CO ⇌ CCC(=O)OCC(=O)OC + O", "type": "reverse of the hydrolysis of the C(=O)-O bond", "delta_h_kj_per_mol": -6}
{"reaction": "CSc1ncc(Cl)o1 + Cl ⇌ CSc1ncco1 + ClCl", "type": "reverse of the chlorination of the aromatic ring", "delta_h_kj_per_mol": 105}
{"reaction": "C[Si](C)(C)C(c1ccccc1)c1cccc(Cl)c1 + Cl ⇌ C[Si](C)(C)C(c1ccccc1)c1ccccc1 + ClCl", "type": "reverse of the chlorination of the aromatic ring", "delta_h_kj_per_mol": 125}